Conformers (calculated, gas phase, atoms numbered as in the SMILES, hydrogens last, machine-learned potential, ±0.004 eV)

**C[C@@H](OO)C(C)(C)C**

conformer: shape, ΔE (eV)
1: C1-C2-O3-O4 -72°; C2-O3-O4-H13 118°; C1-C2-C5-C6 -65°, 0.000
2: C1-C2-O3-O4 55°; C2-O3-O4-H13 -119°; C1-C2-C5-C6 177°, 0.064
3: C1-C2-O3-O4 52°; C2-O3-O4-H13 123°; C1-C2-C5-C6 -60°, 0.100

**C[C@@H](OO)[C@H]1CO1**

1: C1-C2-O3-O4 50°; C2-O3-O4-H12 70°; C1-C2-C5-C6 -158°; hydrogen bond O4-H···O7 1.93 Å, 0.000
2: C1-C2-O3-O4 -159°; C2-O3-O4-H12 -67°; C1-C2-C5-C6 110°; hydrogen bond O4-H···O7 2.09 Å, 0.023
3: C1-C2-O3-O4 -166°; C2-O3-O4-H12 119°; C1-C2-C5-C6 -123°, 0.060
4: C1-C2-O3-O4 63°; C2-O3-O4-H12 116°; C1-C2-C5-C6 97°, 0.077
5: C1-C2-O3-O4 66°; C2-O3-O4-H12 -119°; C1-C2-C5-C6 -20°, 0.094

**C[C@@H](OO)N(C)C**

1: C1-C2-O3-O4 -174°; C2-O3-O4-H12 -50°; C1-C2-N5-C6 -46°; hydrogen bond O4-H···N5 2.08 Å, 0.000
2: C1-C2-O3-O4 63°; C2-O3-O4-H12 52°; C1-C2-N5-C6 43°; hydrogen bond O4-H···N5 2.13 Å, 0.069
3: C1-C2-O3-O4 -162°; C2-O3-O4-H12 -118°; C1-C2-N5-C6 163°, 0.106
4: C1-C2-O3-O4 61°; C2-O3-O4-H12 -117°; C1-C2-N5-C6 176°, 0.112
5: C1-C2-O3-O4 -71°; C2-O3-O4-H12 113°; C1-C2-N5-C6 171°, 0.120

**C[C@@H](OO)OC(F)(F)F**

1: C1-C2-O3-O4 55°; C2-O3-O4-H14 99°; C1-C2-O5-C6 179°; C2-O5-C6-F7 -163°, 0.000
2: C1-C2-O3-O4 53°; C2-O3-O4-H14 95°; C1-C2-O5-C6 148°; C2-O5-C6-F7 58°, 0.026
3: C1-C2-O3-O4 -164°; C2-O3-O4-H14 -97°; C1-C2-O5-C6 -79°; C2-O5-C6-F7 47°, 0.051
4: C1-C2-O3-O4 -172°; C2-O3-O4-H14 123°; C1-C2-O5-C6 113°; C2-O5-C6-F7 -177°, 0.070
5: C1-C2-O3-O4 53°; C2-O3-O4-H14 93°; C1-C2-O5-C6 68°; C2-O5-C6-F7 42°, 0.120

**C[C@@H](OO)P(C)C**

1: C1-C2-O3-O4 -70°; C2-O3-O4-H12 112°; C1-C2-P5-C6 -76°, 0.000
2: C1-C2-O3-O4 -71°; C2-O3-O4-H12 118°; C1-C2-P5-C6 167°, 0.044
3: C1-C2-O3-O4 -66°; C2-O3-O4-H12 -114°; C1-C2-P5-C6 168°, 0.049
4: C1-C2-O3-O4 -164°; C2-O3-O4-H12 -77°; C1-C2-P5-C6 74°, 0.054
5: C1-C2-O3-O4 55°; C2-O3-O4-H12 80°; C1-C2-P5-C6 157°, 0.064

**C[C@@H](OO)c1ccc(C#N)cc1**

1: C1-C2-O3-O4 -171°; C2-O3-O4-H17 -100°; C1-C2-C5-C6 110°, 0.000
2: C1-C2-O3-O4 -177°; C2-O3-O4-H17 120°; C1-C2-C5-C6 96°, 0.014
3: C1-C2-O3-O4 -63°; C2-O3-O4-H17 -120°; C1-C2-C5-C6 104°, 0.060
4: C1-C2-O3-O4 64°; C2-O3-O4-H17 102°; C1-C2-C5-C6 0°, 0.068
5: C1-C2-O3-O4 -68°; C2-O3-O4-H17 118°; C1-C2-C5-C6 103°, 0.079